Bond strengths, calculated (gas phase, 298.15 K, from a machine-learned potential, ±2 kJ/mol)

O=C(O)Nc1ncsn1:

bond	radicals formed	bond dissociation enthalpy (kJ/mol)
C-N	[NH]C(=O)O + [c]1ncsn1	485
C-H	O=C(O)Nc1n[c]sn1 + hydrogen atom, [H]	476
O-H	[O]C(=O)Nc1ncsn1 + hydrogen atom, [H]	469
C-O	O=[C]Nc1ncsn1 + hydroxyl radical, [OH]	464
N-H	O=C(O)[N]c1ncsn1 + hydrogen atom, [H]	459
C-N	O=[C]O + [NH]c1ncsn1	390

C=CSC(C=C)[N+](=O)[O-]:

bond	radicals formed	bond dissociation enthalpy (kJ/mol)
C-H	[CH]=CSC(C=C)[N+](=O)[O-] + hydrogen atom, [H]	469
C-H	[CH]=CC(SC=C)[N+](=O)[O-] + hydrogen atom, [H]	468
C-H	C=[C]C(SC=C)[N+](=O)[O-] + hydrogen atom, [H]	457
C-H	C=[C]SC(C=C)[N+](=O)[O-] + hydrogen atom, [H]	437
C-C	C=CS[CH][N+](=O)[O-] + vinyl radical, [CH]=C	382
C-S	vinyl radical, [CH]=C + C=CC([S])[N+](=O)[O-]	364
C-H	C=CS[C](C=C)[N+](=O)[O-] + hydrogen atom, [H]	339
C-S	C=C[S] + C=C[CH][N+](=O)[O-]	208
C-N	C=C[CH]SC=C + O=[N+][O-]	167

[N-]=[N+]=Cc1ccc(O)cc1:

bond	radicals formed	bond dissociation enthalpy (kJ/mol)
C-H	[N-]=[N+]=Cc1c[c]c(O)cc1 + hydrogen atom, [H]	474
C-H	[N-]=[N+]=Cc1[c]cc(O)cc1 + hydrogen atom, [H]	474
C-O	[N-]=[N+]=Cc1cc[c]cc1 + hydroxyl radical, [OH]	465
C-C	[CH]=[N+]=[N-] + Oc1cc[c]cc1	436
C-H	[N-]=[N+]=[C]c1ccc(O)cc1 + hydrogen atom, [H]	385
O-H	[N-]=[N+]=Cc1ccc([O])cc1 + hydrogen atom, [H]	338

COCC=Cc1cccc(C(N)=O)c1:

bond	radicals formed	bond dissociation enthalpy (kJ/mol)
C-C	[CH]=CCOC + NC(=O)c1c[c]ccc1	491
C-H	COCC=Cc1c[c]cc(C(N)=O)c1 + hydrogen atom, [H]	472
C-H	COCC=Cc1[c]ccc(C(N)=O)c1 + hydrogen atom, [H]	471
C-H	COCC=Cc1cc[c]c(C(N)=O)c1 + hydrogen atom, [H]	465
N-H	COCC=Cc1cccc(C([NH])=O)c1 + hydrogen atom, [H]	463
C-H	COCC=Cc1[c]c(C(N)=O)ccc1 + hydrogen atom, [H]	460
C-H	COC[C]=Cc1cccc(C(N)=O)c1 + hydrogen atom, [H]	456
C-H	COCC=[C]c1cccc(C(N)=O)c1 + hydrogen atom, [H]	439
C-C	COCC=Cc1c[c]ccc1 + N[C]=O	421
C-N	COCC=Cc1cccc([C]=O)c1 + amino radical, [NH2]	410
C-C	[CH2]OC + [CH]=Cc1cccc(C(N)=O)c1	408
C-H	[CH2]OCC=Cc1cccc(C(N)=O)c1 + hydrogen atom, [H]	404
C-O	methyl radical, [CH3] + NC(=O)c1cccc(C=CC[O])c1	350
C-H	CO[CH]C=Cc1cccc(C(N)=O)c1 + hydrogen atom, [H]	319
C-O	methoxy radical, C[O] + [CH2]C=Cc1cccc(C(N)=O)c1	277

CCc1cccc(C)c1:

bond	radicals formed	bond dissociation enthalpy (kJ/mol)
C-H	CCc1[c]ccc(C)c1 + hydrogen atom, [H]	472
C-H	CCc1cc[c]c(C)c1 + hydrogen atom, [H]	472
C-H	CCc1[c]c(C)ccc1 + hydrogen atom, [H]	470
C-H	CCc1c[c]cc(C)c1 + hydrogen atom, [H]	470
C-C	CCc1c[c]ccc1 + methyl radical, [CH3]	431
C-C	ethyl radical, [CH2]C + Cc1c[c]ccc1	426
C-H	[CH2]Cc1cccc(C)c1 + hydrogen atom, [H]	426
C-H	[CH2]c1cccc(CC)c1 + hydrogen atom, [H]	374
C-H	C[CH]c1cccc(C)c1 + hydrogen atom, [H]	365
C-C	methyl radical, [CH3] + [CH2]c1cccc(C)c1	324

O=C(CC1CC1)Nc1cccc(S)c1:

bond	radicals formed	bond dissociation enthalpy (kJ/mol)
C-H	O=C(CC1CC1)Nc1cc[c]c(S)c1 + hydrogen atom, [H]	477
C-H	O=C(CC1CC1)Nc1[c]ccc(S)c1 + hydrogen atom, [H]	476
C-H	O=C(CC1CC1)Nc1[c]c(S)ccc1 + hydrogen atom, [H]	473
C-H	O=C(CC1CC1)Nc1c[c]cc(S)c1 + hydrogen atom, [H]	472
C-N	[NH]C(=O)CC1CC1 + Sc1c[c]ccc1	466
C-H	O=C(CC1[CH]C1)Nc1cccc(S)c1 + hydrogen atom, [H]	456
C-H	O=C(C[C]1CC1)Nc1cccc(S)c1 + hydrogen atom, [H]	445
N-H	O=C(CC1CC1)[N]c1cccc(S)c1 + hydrogen atom, [H]	410
C-C	[CH2]C(=O)Nc1cccc(S)c1 + [CH]1CC1	400
C-H	O=C([CH]C1CC1)Nc1cccc(S)c1 + hydrogen atom, [H]	381
C-S	O=C(CC1CC1)Nc1c[c]ccc1 + sulfanyl radical, [SH]	368
C-C	O=[C]Nc1cccc(S)c1 + [CH2]C1CC1	359
C-N	O=[C]CC1CC1 + [NH]c1cccc(S)c1	355
S-H	O=C(CC1CC1)Nc1cccc([S])c1 + hydrogen atom, [H]	337